## Acidities of C=CC=C(C=O)c1ccc(N)cc1, computed (isolated molecules, 298.15 K, ±2 kJ/mol)

ion formed,atom,deprotonation enthalpy (kJ/mol)
C=CC=C(C=O)c1ccc([NH-])cc1,N,1488